## Calculated vibrations of C[C@H]1C[C@H](C(C)(C)C)C[C@]1(OCc1nnno1)P(C)C, C14H26N3O2P (isolated molecules, harmonic)

Vibrational wavenumbers, cm⁻¹: 31, 34, 46, 61, 63, 82, 84, 117, 149, 181, 189, 199, 211, 220, 232, 238, 252, 260, 272, 275, 281, 300, 316, 318, 328, 359, 370, 386, 419, 453, 468, 472, 510, 535, 598, 661, 685, 692, 695, 731, 734, 790, 797, 827, 832, 871, 887, 895, 906, 924, 948, 950, 959, 963, 970, 981, 987, 1025, 1026, 1038, 1044, 1047, 1056, 1074, 1085, 1118, 1127, 1147, 1181, 1217, 1223, 1258, 1280, 1287, 1294, 1301, 1308, 1316, 1330, 1342, 1359, 1366, 1381, 1388, 1395, 1402, 1403, 1414, 1430, 1434, 1467, 1469, 1478, 1482, 1487, 1489, 1492, 1493, 1496, 1501, 1507, 1509, 1515, 1516, 1525, 1585, 3014, 3023, 3026, 3028, 3031, 3031, 3040, 3045, 3052, 3053, 3057, 3096, 3098, 3100, 3104, 3105, 3107, 3108, 3110, 3112, 3112, 3117, 3120, 3131, 3132, 3138
Zero-point energy: 10.737 eV
Entropy at 298.15 K (vibrations below 60 cm^-1 counted as 60): 644.3 J/(mol K)
Rotational constants (GHz): 0.387, 0.272, 0.205